Tautomers, computed (gas phase, 298.15 K, ±0.4 kcal/mol)

tautomer A: tautomer B; ΔH (A to B) (kcal/mol); ΔG (A to B) (kcal/mol)
OC1=CC(S)CN1Cl: O=C1CC(S)CN1Cl; -20.1; -20.1
OC1=CC(S)CN1S: O=C1CC(S)CN1S; -20.6; -21.1
O=[N+]([O-])C1C=C(O)NC1: O=C1CC([N+](=O)[O-])CN1; -21.8; -22.1
[O-][N+](O)=C1C=C(O)NC1: O=C1CC([N+](=O)[O-])CN1; -28.0; -28.0
O=[N+]([O-])C1CN=C(O)C1: O=C1CC([N+](=O)[O-])CN1; -9.4; -9.7
[O-][N+](O)=C1CN=C(O)C1: O=C1CC([N+](=O)[O-])CN1; -20.0; -20.0
OC1=CCCN1C1CC1: O=C1CCCN1C1CC1; -26.3; -26.7